Computed conformers of CS[C@@]1(OC[C@@]23CCC[C@H]2CNCN3)CCC[C@@H](C)C1 (isolated molecules, atoms numbered as in the SMILES, hydrogens last, machine-learned potential, ±0.1 kcal/mol)

conformer: shape | ΔE (kcal/mol)
- 1: C1-S2-C3-O4 -61°; S2-C3-O4-C5 -69°; C3-O4-C5-C6 165°; O4-C5-C6-C7 -50° | 0.00
- 2: C1-S2-C3-O4 93°; S2-C3-O4-C5 -72°; C3-O4-C5-C6 146°; O4-C5-C6-C7 66° | 0.92
- 3: C1-S2-C3-O4 62°; S2-C3-O4-C5 62°; C3-O4-C5-C6 -177°; O4-C5-C6-C7 71°; S2 on C3 axial; O4 on C3 equatorial; C19 on C18 axial; C5 on C6 axial; C7 on C6 equatorial; C9 on C10 equatorial | 1.66
- 4: C1-S2-C3-O4 -170°; S2-C3-O4-C5 73°; C3-O4-C5-C6 -174°; O4-C5-C6-C7 71°; hydrogen bond N14-H···O4 2.26 Å | 1.86
- 5: C1-S2-C3-O4 97°; S2-C3-O4-C5 -61°; C3-O4-C5-C6 173°; O4-C5-C6-C7 -45° | 2.86